**Calculated reaction enthalpies from bond strengths (gas phase, 298.15 K, bond dissociation enthalpies in kJ/mol, ±2 kJ/mol)**

COC(=O)CC(C)CNC(C)=O + chloromethane, CCl -> CCC(=O)OC + CC(=O)NCC(C)Cl: ΔH -12 kJ/mol
  broken: C-C in COC(=O)CC(C)CNC(C)=O 364, C-Cl in chloromethane, CCl 350
  formed: C-C in CCC(=O)OC 362, C-Cl in CC(=O)NCC(C)Cl 364